**Bond strengths, calculated (gas phase, 298.15 K, ±0.02 eV)**

C#CC(C)=S

bond	radicals formed	bond dissociation enthalpy (eV)
C-H	[C]#CC(C)=S + [H] (hydrogen atom)	5.505
C-C	[C]#C + C[C]=S	5.126
C-H	C#CC([CH2])=S + [H] (hydrogen atom)	3.660
C-C	C#C[C]=S + [CH3] (methyl radical)	3.407

CC(=O)ON1CCC(C(F)(F)F)CC1=O

bond	radicals formed	bond dissociation enthalpy (eV)
C-F	CC(=O)ON1CCC([C](F)F)CC1=O + [F] (fluorine atom)	5.539
C-H	CC(=O)ON1C[CH]C(C(F)(F)F)CC1=O + [H] (hydrogen atom)	4.391
C-H	CC(=O)ON1CC[C](C(F)(F)F)CC1=O + [H] (hydrogen atom)	4.350
C-C	CC(=O)ON1CC[CH]CC1=O + F[C](F)F	4.323
C-H	[CH2]C(=O)ON1CCC(C(F)(F)F)CC1=O + [H] (hydrogen atom)	4.298
C-C	[CH3] (methyl radical) + O=[C]ON1CCC(C(F)(F)F)CC1=O	4.179
C-H	CC(=O)ON1CCC(C(F)(F)F)[CH]C1=O + [H] (hydrogen atom)	4.163
C-H	CC(=O)ON1[CH]CC(C(F)(F)F)CC1=O + [H] (hydrogen atom)	4.069
C-O	C[C]=O (acetyl radical) + [O]N1CCC(C(F)(F)F)CC1=O	3.181
N-O	CC([O])=O + O=C1CC(C(F)(F)F)CC[N]1	2.655

O=C(Cc1ccccc1)C1CO1

bond	radicals formed	bond dissociation enthalpy (eV)
C-H	O=C(Cc1[c]cccc1)C1CO1 + [H] (hydrogen atom)	4.914
C-H	O=C(Cc1cc[c]cc1)C1CO1 + [H] (hydrogen atom)	4.898
C-H	O=C(Cc1c[c]ccc1)C1CO1 + [H] (hydrogen atom)	4.885
C-H	O=C(Cc1ccccc1)C1[CH]O1 + [H] (hydrogen atom)	4.500
C-H	O=C(Cc1ccccc1)[C]1CO1 + [H] (hydrogen atom)	4.255
C-C	[CH2]C(=O)C1CO1 + [c]1ccccc1 (phenyl radical)	4.183
C-C	O=[C]Cc1ccccc1 + [CH]1CO1	3.884
C-H	O=C([CH]c1ccccc1)C1CO1 + [H] (hydrogen atom)	3.612
C-C	O=[C]C1CO1 + [CH2]c1ccccc1 (benzyl radical)	3.207